Geometry (computed, gas phase, Å, at the energy minimum)

CO/C(CCC(=O)O)=N\CC(C)C, C9H17NO3:

30
C9H17NO3
C 1.989 -0.560 0.978
C 3.043 -1.577 1.395
C -2.135 0.784 -0.654
O -1.676 3.964 0.514
H -1.833 1.374 -1.522
C 0.613 -1.223 0.977
C 2.318 0.036 -0.384
H 4.027 -1.115 1.452
H -3.046 0.261 -0.948
H 1.593 0.796 -0.673
H -1.131 -1.975 -3.130
C -1.533 -1.153 -2.549
O -0.273 2.409 1.250
H -2.604 -1.299 -2.414
H 1.968 0.248 1.716
C -1.447 2.807 0.755
C -2.469 1.707 0.519
H -0.275 1.420 1.275
H 0.422 -1.646 1.965
H -3.410 2.208 0.311
H -1.350 -0.218 -3.075
H 0.601 -2.037 0.249
H -2.578 1.111 1.425
O -0.840 -1.194 -1.306
H 2.816 -2.010 2.369
H 2.321 -0.745 -1.148
C -1.078 -0.248 -0.367
H 3.097 -2.390 0.668
N -0.431 -0.240 0.724
H 3.302 0.503 -0.373

Rotational constants (GHz): 0.926, 0.538, 0.389

CO/C(CCC(=O)O)=N/CC=O, C7H11NO4:

23
C7H11NO4
O 0.818 -0.888 1.477
C -0.117 -1.780 -1.072
N 0.189 1.200 0.857
H 2.262 -1.070 2.859
H -0.258 3.088 0.134
H 1.219 0.367 3.078
O 0.436 0.141 -2.422
O 1.495 -1.793 -2.798
H 2.442 0.361 1.802
C 0.611 -1.018 -2.143
C -0.650 2.071 0.078
H 0.597 -2.401 -0.535
H 1.896 -1.236 -3.477
H -0.806 -2.457 -1.579
C 1.744 -0.259 2.360
C 0.049 -0.054 0.745
C -2.086 2.125 0.535
H -2.668 2.964 0.112
H -0.665 1.810 -0.989
O -2.602 1.329 1.278
C -0.876 -0.855 -0.129
H -1.510 -1.449 0.528
H -1.520 -0.194 -0.700

Rotational constants (GHz): 1.190, 0.657, 0.519

CO/C(CCC(=O)O)=N\CC=O, C7H11NO4:

23
C7H11NO4
H 3.444 -0.738 0.906
C -0.847 0.959 -1.772
C 0.350 -0.013 0.189
O -1.125 -1.362 -2.353
C -1.612 -0.283 -2.135
C 0.499 0.618 -1.165
H -3.334 -0.881 -2.514
C -0.330 0.267 3.130
H -0.709 1.528 -2.693
H 2.958 0.714 0.017
H -1.449 1.557 -1.094
H 1.035 -0.062 -1.826
N -0.790 -0.107 0.734
H -0.249 -1.592 2.157
H -0.472 -0.109 4.160
H -1.867 -0.921 2.313
H 1.102 1.523 -1.069
C 2.729 -0.335 0.198
H 2.789 -0.895 -0.734
O 1.456 -0.487 0.813
C -0.835 -0.670 2.059
O -2.931 -0.045 -2.248
O 0.189 1.334 2.929

Rotational constants (GHz): 1.371, 0.593, 0.486